Reaction thermochemistry (computed, isolated molecules, 298.15 K, ±0.03 eV)

reaction: type, ΔH (eV)
- C#CCC1CCC(CCl)C1 → C#CCC1CCC(=C)C1 + Cl: loss of hydrogen chloride, 0.566
- C#CCC1CCC(CCl)C1 + [H][H] → C=CCC1CCC(CCl)C1: hydrogenation of the C#C bond to C=C, -1.722
- C#CCC1CCC(CCl)C1 + ClCl → C#CCC1CCC(Cl)(CCl)C1 + Cl: chlorination of a saturated carbon, -1.433
- C#CCC1CCC(CCl)C1 + C → C#CC + CC1CCC(CCl)C1: exchange of groups with methane, 0.107
- C#CCC1CCC(SC)C1 + [H][H] → C=CCC1CCC(SC)C1: hydrogenation of the C#C bond to C=C, -1.708
- C#CCC1CCC(SC)C1 + ClCl → C#CCC1CC(SC)CC1Cl + Cl: chlorination of a saturated carbon, -1.382
- C#CCC1CCC(SC)C1 + OO → C#CCC1CCC(S(C)=O)C1 + O: oxidation of the sulfur atom with hydrogen peroxide, -2.349
- C#CCC1CCC(SC)C1 + C → C#C + CCC1CCC(SC)C1: exchange of groups with methane, 0.342
- C#CCC1CCC(c2ccc(C)cc2)C1 + ClCl → C#CCC1CCC(c2ccc(C)cc2Cl)C1 + Cl: chlorination of the aromatic ring, -1.285
- C#CCC1CCC(c2ccc(C)cc2)C1 + C → C#C + CCC1CCC(c2ccc(C)cc2)C1: exchange of groups with methane, 0.347
- C#CCC1CCC(c2ccc(C)cc2)C1 + ClCl → C#CCC1CCC(c2ccc(CCl)cc2)C1 + Cl: chlorination of a saturated carbon, -1.177
- C#CCC1CCC(c2ccc(C)cc2)C1 + O[N+](=O)[O-] → C#CCC1CCC(c2ccc(C)c([N+](=O)[O-])c2)C1 + O: nitration of the aromatic ring with nitric acid, -1.263
- C#CCC1CCCC1 + C → C#C + CCC1CCCC1: exchange of groups with methane, 0.333
- C#CCC1CCCC1 + [H][H] → C=CCC1CCCC1: hydrogenation of the C#C bond to C=C, -1.719
- C#CCC1CCCC1 + ClCl → C#CCC1CCC(Cl)C1 + Cl: chlorination of a saturated carbon, -1.419
- C#CCC1CCCC1 + ClCl → C#CC(Cl)C1CCCC1 + Cl: chlorination of a saturated carbon, -1.182